Computed heats of reaction (isolated molecules, 298.15 K, ±0.03 eV):

reaction: type, heat of reaction (eV), Gibbs energy of reaction (eV)
- FC(F)(F)c1cnsn1 + methane (C) -> Cc1cnsn1 + fluoroform (FC(F)F): exchange of groups with methane, -0.028, -0.126
- FC(F)(F)c1cnsn1 + nitric acid (O[N+](=O)[O-]) -> O=[N+]([O-])c1nsnc1C(F)(F)F + water (O): nitration of the aromatic ring with nitric acid, -0.750, -0.680
- FC(F)(F)c1cnsn1 + chlorine (ClCl) -> FC(F)(F)c1nsnc1Cl + hydrogen chloride (Cl): chlorination of the aromatic ring, -1.092, -1.063
- FC(F)(F)c1conn1 + methane (C) -> Cc1conn1 + fluoroform (FC(F)F): exchange of groups with methane, -0.044, -0.120
- FC(F)(F)c1conn1 + nitric acid (O[N+](=O)[O-]) -> O=[N+]([O-])c1onnc1C(F)(F)F + water (O): nitration of the aromatic ring with nitric acid, -0.514, -0.444
- FC(F)(F)c1conn1 + chlorine (ClCl) -> FC(F)(F)c1nnoc1Cl + hydrogen chloride (Cl): chlorination of the aromatic ring, -0.962, -0.934
- FC(F)(F)c1csnn1 + methane (C) -> Cc1csnn1 + fluoroform (FC(F)F): exchange of groups with methane, -0.015, -0.103
- FC(F)(F)c1csnn1 + nitric acid (O[N+](=O)[O-]) -> O=[N+]([O-])c1snnc1C(F)(F)F + water (O): nitration of the aromatic ring with nitric acid, -0.574, -0.500
- FC(F)(F)c1csnn1 + chlorine (ClCl) -> FC(F)(F)c1nnsc1Cl + hydrogen chloride (Cl): chlorination of the aromatic ring, -0.894, -0.867
- FC(F)(F)c1n[nH]c(Cl)c1N=Cc1cccc2nsnc12 + chlorine (ClCl) -> FC(F)(F)c1n[nH]c(Cl)c1N=Cc1cc(Cl)cc2nsnc12 + hydrogen chloride (Cl): chlorination of the aromatic ring, -1.218, -1.188
- FC(F)(F)c1n[nH]c(Cl)c1N=Cc1cccc2nsnc12 + chlorine (ClCl) -> FC(F)(F)c1n[nH]c(Cl)c1N=Cc1c(Cl)ccc2nsnc12 + hydrogen chloride (Cl): chlorination of the aromatic ring, -1.050, -1.019
- FC(F)(F)c1n[nH]c(Cl)c1N=Cc1cccc2nsnc12 + methane (C) -> Cc1n[nH]c(Cl)c1N=Cc1cccc2nsnc12 + fluoroform (FC(F)F): exchange of groups with methane, -0.009, -0.117
- FC(F)(F)c1n[nH]c(Cl)c1N=Cc1cccc2nsnc12 + nitric acid (O[N+](=O)[O-]) -> O=[N+]([O-])c1cc(C=Nc2c(C(F)(F)F)n[nH]c2Cl)c2nsnc2c1 + water (O): nitration of the aromatic ring with nitric acid, -1.183, -1.109
- FC(F)(F)c1n[nH]c(Cl)c1N=Cc1cccc2nsnc12 + nitric acid (O[N+](=O)[O-]) -> O=[N+]([O-])c1ccc(C=Nc2c(C(F)(F)F)n[nH]c2Cl)c2nsnc12 + water (O): nitration of the aromatic ring with nitric acid, -1.000, -0.929
- FC(F)(F)c1n[nH]c(Cl)c1N=Cc1cccc2nsnc12 + hydrogen ([H][H]) -> FC(F)(F)c1n[nH]c(Cl)c1NCc1cccc2nsnc12: hydrogenation of the C=N bond, -0.967, -0.559
- FC(F)(F)c1nc[nH]n1 + nitric acid (O[N+](=O)[O-]) -> O=[N+]([O-])c1nc(C(F)(F)F)n[nH]1 + water (O): nitration of the aromatic ring with nitric acid, -0.857, -0.798
- FC(F)(F)c1nc[nH]n1 + chlorine (ClCl) -> FC(F)(F)c1n[nH]c(Cl)n1 + hydrogen chloride (Cl): chlorination of the aromatic ring, -1.132, -1.111
- FC(F)(F)c1nccc2ncc3n[nH]cc3c12 + nitric acid (O[N+](=O)[O-]) -> O=[N+]([O-])c1cnc(C(F)(F)F)c2c1ncc1n[nH]cc12 + water (O): nitration of the aromatic ring with nitric acid, -0.928, -0.883
- FC(F)(F)c1nccc2ncc3n[nH]cc3c12 + chlorine (ClCl) -> FC(F)(F)c1nccc2nc(Cl)c3n[nH]cc3c12 + hydrogen chloride (Cl): chlorination of the aromatic ring, -1.315, -1.285
- FC(F)(F)c1nccc2ncc3n[nH]cc3c12 + methane (C) -> Cc1nccc2ncc3n[nH]cc3c12 + fluoroform (FC(F)F): exchange of groups with methane, 0.037, -0.049
- FC(F)(F)c1nccc2ncc3n[nH]cc3c12 + nitric acid (O[N+](=O)[O-]) -> O=[N+]([O-])c1nc2ccnc(C(F)(F)F)c2c2c[nH]nc12 + water (O): nitration of the aromatic ring with nitric acid, -1.005, -0.953
- FC(F)(F)c1nccc2ncc3n[nH]cc3c12 + chlorine (ClCl) -> FC(F)(F)c1nc(Cl)cc2ncc3n[nH]cc3c12 + hydrogen chloride (Cl): chlorination of the aromatic ring, -1.276, -1.250
- FC(F)(F)c1ncn[nH]1 + nitric acid (O[N+](=O)[O-]) -> O=[N+]([O-])c1n[nH]c(C(F)(F)F)n1 + water (O): nitration of the aromatic ring with nitric acid, -0.835, -0.779
- FC(F)(F)c1ncn[nH]1 + chlorine (ClCl) -> FC(F)(F)c1nc(Cl)n[nH]1 + hydrogen chloride (Cl): chlorination of the aromatic ring, -1.111, -1.087
- FC(F)(F)c1ncn[nH]1 + methane (C) -> Cc1ncn[nH]1 + fluoroform (FC(F)F): exchange of groups with methane, -0.102, -0.198
- FC(F)(F)c1ncncn1 + methane (C) -> Cc1ncncn1 + fluoroform (FC(F)F): exchange of groups with methane, -0.175, -0.275
- FC(F)(F)c1ncncn1 + chlorine (ClCl) -> FC(F)(F)c1ncnc(Cl)n1 + hydrogen chloride (Cl): chlorination of the aromatic ring, -1.255, -1.228
- FC(F)(F)c1ncncn1 + nitric acid (O[N+](=O)[O-]) -> O=[N+]([O-])c1ncnc(C(F)(F)F)n1 + water (O): nitration of the aromatic ring with nitric acid, -0.874, -0.813
- FC(F)(F)c1ncns1 + chlorine (ClCl) -> FC(F)(F)c1nc(Cl)ns1 + hydrogen chloride (Cl): chlorination of the aromatic ring, -1.131, -1.106
- FC(F)(F)c1ncns1 + nitric acid (O[N+](=O)[O-]) -> O=[N+]([O-])c1nsc(C(F)(F)F)n1 + water (O): nitration of the aromatic ring with nitric acid, -0.805, -0.749
- FC(F)(F)c1ncon1 + nitric acid (O[N+](=O)[O-]) -> O=[N+]([O-])c1nc(C(F)(F)F)no1 + water (O): nitration of the aromatic ring with nitric acid, -0.601, -0.549
- FC(F)(F)c1ncon1 + chlorine (ClCl) -> FC(F)(F)c1noc(Cl)n1 + hydrogen chloride (Cl): chlorination of the aromatic ring, -1.055, -1.030
- FC(F)(F)c1ncsn1 + chlorine (ClCl) -> FC(F)(F)c1nsc(Cl)n1 + hydrogen chloride (Cl): chlorination of the aromatic ring, -1.117, -1.093
- FC(F)(F)c1ncsn1 + nitric acid (O[N+](=O)[O-]) -> O=[N+]([O-])c1nc(C(F)(F)F)ns1 + water (O): nitration of the aromatic ring with nitric acid, -0.781, -0.726